## Bonds broken and formed (computed, isolated molecules, 298.15 K, bond dissociation enthalpies in kcal/mol, from a machine-learned potential, ±0.5 kcal/mol)

CC(=O)CC#C[N+](=O)[O-] + hydrogen, [H][H] → O=CCC#C[N+](=O)[O-] + methane, C; broken C-C in CC(=O)CC#C[N+](=O)[O-] 86.7, H-H in hydrogen, [H][H] 104.1; formed C-H in O=CCC#C[N+](=O)[O-] 90.4, C-H in methane, C 104.7; ΔH 190.8 - 195.1 = -4.3 kcal/mol

N=CCCCO + chlorine, ClCl → N=CC(Cl)CCO + hydrogen chloride, Cl; broken C-H in N=CCCCO 87.8, Cl-Cl in chlorine, ClCl 57.8; formed C-Cl in N=CC(Cl)CCO 70.4, H-Cl in hydrogen chloride, Cl 103.0; ΔH 145.6 - 173.4 = -27.8 kcal/mol

CC(C)(C#N)CC#N + water, O → CC(C)(O)CC#N + hydrogen cyanide, C#N; broken C-C in CC(C)(C#N)CC#N 116.6, O-H in water, O 118.6; formed C-O in CC(C)(O)CC#N 97.4, C-H in hydrogen cyanide, C#N 126.3; ΔH 235.2 - 223.7 = 11.5 kcal/mol

(2-furyl)oxirane, c1coc(C2CO2)c1 + hydrogen sulfide, S → mercaptooxirane, SC1CO1 + furan, c1ccoc1; broken C-C in (2-furyl)oxirane, c1coc(C2CO2)c1 116.6, S-H in hydrogen sulfide, S 90.9; formed C-S in mercaptooxirane, SC1CO1 79.0, C-H in furan, c1ccoc1 119.9; ΔH 207.5 - 198.9 = 8.6 kcal/mol